Computed torsional profiles (isolated molecules, the rest relaxed at each angle, atoms numbered as in the SMILES, hydrogens last, ±0.4 kJ/mol):

C[C@@H](C=O)c1ccc(Cl)cc1

C1-C2-C3-O4 angle (degrees)	torsional energy (kJ/mol)
0	0
30	2
60	8
90	8
120	6
150	9
180	13
210	6
240	4
270	6
300	7
330	4

C=C[C@@H]1C=CC=CC1=O

C1-C2-C3-C4 angle (degrees)	torsional energy (kJ/mol)
0	0
30	2
60	11
90	12
120	6
150	6
180	8
210	5
240	3
270	7
300	8
330	6

O=C1OC[C@@H](c2cccs2)[C@@H]1S

C4-C5-C6-C7 angle (degrees)	torsional energy (kJ/mol)
0	5
30	4
60	3
90	3
120	1
150	4
180	6
210	1
240	0
270	2
300	5
330	5

Fc1ccc(C=S)cc1

C4-C5-C6-S7 angle (degrees)	torsional energy (kJ/mol)
0	0
30	6
60	22
90	34
120	21
150	6
180	0
210	6
240	21
270	34
300	22
330	6

N#Cc1ccc(-c2cnc[nH]2)cc1

C5-C6-C7-C8 angle (degrees)	torsional energy (kJ/mol)
0	1
30	0
60	6
90	12
120	6
150	0
180	1
210	0
240	6
270	12
300	6
330	0